**Reaction energies (calculated, gas phase, 298.15 K, ±3 kJ/mol)**

reaction	heat of reaction (kJ/mol)	ΔG (kJ/mol)
O=C1C=CC(=O)C(C(O)O)=C1 ⇌ O=CC1=CC(=O)C=CC1=O + O	33	-17
O=CC1=CC(=O)C(O)CC1=O ⇌ O=CC1=CC(=O)C=CC1=O + O	29	-18
O=[N+]([O-])c1sncc1C(F)(F)F + O ⇌ FC(F)(F)c1cnsc1 + O[N+](=O)[O-]	73	66
FC(F)(F)c1csnc1Cl + Cl ⇌ FC(F)(F)c1cnsc1 + ClCl	113	110
CS(=O)C(Oc1ccccc1)C1CC=CCC1 ⇌ C=CC(Oc1ccccc1)S(C)=O + C=CC=C	167	105
C=CC(Oc1ccccc1Cl)S(C)=O + Cl ⇌ C=CC(Oc1ccccc1)S(C)=O + ClCl	116	113
NC1CCN(CO)CC1 + 2 O ⇌ O=[N+]([O-])C1CCN(CO)CC1 + 3 [H][H]	431	417
O=[N+]([O-])C1(Cl)CCN(CO)CC1 + Cl ⇌ O=[N+]([O-])C1CCN(CO)CC1 + ClCl	113	108
C#CC(O)CC(F)(F)Cl + Cl ⇌ C#CC(O)CC(F)F + ClCl	116	111
C#CC(O)(Cl)CC(F)F + Cl ⇌ C#CC(O)CC(F)F + ClCl	119	115
CC + CN(C)CN=[N+]=[N-] ⇌ CC(N=[N+]=[N-])N(C)C + C	-25	-20
CC(N=[N+]=[N-])N(C)CCl + Cl ⇌ CC(N=[N+]=[N-])N(C)C + ClCl	138	134
NC(=O)c1ccc(COC=CC2CCC2)cc1 ⇌ N#Cc1ccc(COC=CC2CCC2)cc1 + O	72	26
N#Cc1ccc(COCC(Br)C2CCC2)cc1 ⇌ N#Cc1ccc(COC=CC2CCC2)cc1 + Br	63	15
C#CCN(C)C + CCOC(C)=O ⇌ CC(=O)OCC#CCN(C)C + C	-12	-2
CC(=O)OCC#CCN(C)CCl + Cl ⇌ CC(=O)OCC#CCN(C)C + ClCl	139	137